Reaction thermochemistry, calculated (gas phase, 298.15 K, machine-learned potential, ±3 kJ/mol)

| reaction | type | heat of reaction (kJ/mol) | ΔG (kJ/mol) | log10 K |
| --- | --- | --- | --- | --- |
| CSC(N)C(=O)NCS + methane (C) → CC(=O)NCS + CSCN | exchange of groups with methane | 25.6 | 11.0 | -1.9 |
| CSC(N)C(=O)NCS + hydrogen peroxide (OO) → CS(=O)C(N)C(=O)NCS + water (O) | oxidation of the sulfur atom with hydrogen peroxide | -225.5 | -218.2 | 38.2 |
| CSC(N)C(=O)NCS + chlorine (ClCl) → CSC(N)(Cl)C(=O)NCS + hydrogen chloride (Cl) | chlorination of a saturated carbon | -130.0 | -126.9 | 22.2 |
| CSC(N)C(=O)NCS + methane (C) → CSC(C)N + O=CNCS | exchange of groups with methane | 39.9 | 28.4 | -5.0 |
| CSCNC(=O)C(C)N + hydrogen peroxide (OO) → CC(N)C(=O)NCS(C)=O + water (O) | oxidation of the sulfur atom with hydrogen peroxide | -212.7 | -207.9 | 36.4 |
| CSCNC(=O)C(C)N + water (O) → alanine (CC(N)C(=O)O) + CSCN | hydrolysis of the C(=O)-N bond | 33.6 | 25.1 | -4.4 |
| CSCNC(=O)C(C)N + methane (C) → ethylamine (CCN) + CSCNC(C)=O | exchange of groups with methane | 31.8 | 18.0 | -3.2 |
| CSCNC(=O)C(C)N + chlorine (ClCl) → CSCNC(=O)C(C)(N)Cl + hydrogen chloride (Cl) | chlorination of a saturated carbon | -136.0 | -131.5 | 23.0 |
| CSCNC(=O)C(N)F + methane (C) → CC(N)F + CSCNC=O | exchange of groups with methane | 14.6 | 5.5 | -1.0 |
| CSCNC(=O)C(N)F + chlorine (ClCl) → CSC(Cl)NC(=O)C(N)F + hydrogen chloride (Cl) | chlorination of a saturated carbon | -112.1 | -109.5 | 19.2 |
| CSCNC(=O)C(N)F + chlorine (ClCl) → CSCNC(=O)C(N)(F)Cl + hydrogen chloride (Cl) | chlorination of a saturated carbon | -132.2 | -127.6 | 22.3 |
| CSCNC(=O)C(N)F + methane (C) → CSCNC(C)=O + NCF | exchange of groups with methane | 9.9 | -2.3 | 0.4 |
| CSCNC(=O)C(N)N + chlorine (ClCl) → CSC(Cl)NC(=O)C(N)N + hydrogen chloride (Cl) | chlorination of a saturated carbon | -116.4 | -114.3 | 20.0 |
| CSCNC(=O)C(N)N + methane (C) → CSCNC(C)=O + NCN | exchange of groups with methane | 33.2 | 21.0 | -3.7 |
| CSCNC(=O)C(N)N + chlorine (ClCl) → CSCNC(=O)C(N)(N)Cl + hydrogen chloride (Cl) | chlorination of a saturated carbon | -140.5 | -137.1 | 24.0 |
| CSCNC(=O)C(N)N + water (O) → CSCN + NC(N)C(=O)O | hydrolysis of the C(=O)-N bond | 35.2 | 29.4 | -5.2 |
| CSCNC(=O)C(N)O → CSCNC(=O)C(N)=O + hydrogen ([H][H]) | loss of hydrogen from the alcohol | 8.1 | -29.2 | 5.1 |
| CSCNC(=O)C(N)O + chlorine (ClCl) → NC(O)C(=O)NCSCCl + hydrogen chloride (Cl) | chlorination of a saturated carbon | -111.3 | -107.2 | 18.8 |
| CSCNC(=O)C(N)O + methane (C) → CSCNC(C)=O + NCO | exchange of groups with methane | 38.8 | 24.1 | -4.2 |
| CSCNC(=O)C(N)O + chlorine (ClCl) → CSC(Cl)NC(=O)C(N)O + hydrogen chloride (Cl) | chlorination of a saturated carbon | -113.8 | -112.0 | 19.6 |
| CSCNC(=O)C(N)S + chlorine (ClCl) → CSCNC(=O)C(N)(S)Cl + hydrogen chloride (Cl) | chlorination of a saturated carbon | -116.0 | -111.9 | 19.6 |
| CSCNC(=O)C(N)S + chlorine (ClCl) → CSC(Cl)NC(=O)C(N)S + hydrogen chloride (Cl) | chlorination of a saturated carbon | -114.2 | -112.7 | 19.7 |
| CSCNC(=O)C(N)S + hydrogen peroxide (OO) → CS(=O)CNC(=O)C(N)S + water (O) | oxidation of the sulfur atom with hydrogen peroxide | -220.3 | -213.3 | 37.4 |
| CSCNC(=O)C(N)S + water (O) → CSCN + NC(S)C(=O)O | hydrolysis of the C(=O)-N bond | 34.3 | 26.1 | -4.6 |